Calculated geometry (gas phase, Å, at the energy minimum)

22
C7H11NO3
H -1.6154 1.5142 -0.8720
C -0.5240 1.0421 1.3534
H -1.3273 0.4298 1.7674
O -0.8656 3.0584 2.5315
C -0.1974 0.5116 -0.0469
O -1.4818 3.0298 0.3828
O -1.3129 0.5958 -0.8991
C 0.2130 -0.9566 0.0315
H 0.3360 0.9590 2.0152
C 0.9632 -3.0288 -1.1762
H 1.8476 -3.1296 -0.5469
C 0.5561 -1.5696 -1.3179
H -0.6262 -1.4921 0.4815
H 1.0640 -1.0430 0.7113
H 1.1917 -3.4685 -2.1453
H -0.3062 -1.4797 -1.9770
N 1.8376 1.9180 -0.9819
H 0.1635 -3.6158 -0.7236
H -1.2179 3.9539 2.4436
C -1.0033 2.4683 1.3387
H 1.3677 -1.0022 -1.7773
C 0.9376 1.3051 -0.5926
SMILES: CCC[C@](O)(C#N)CC(=O)O

42
C13H18N4O5S2
C -2.7841 0.8246 0.2921
C 0.9870 -0.4182 -2.3057
H -0.9327 -2.3448 -0.4273
H -2.6837 -1.1369 2.5135
H -0.0466 -0.9482 1.2696
H 0.4043 1.8608 -1.8056
H -2.9734 1.2028 2.3758
O -0.5712 4.0586 -1.2197
C 1.5243 -0.2481 -0.9331
H 2.9149 -2.4166 2.6795
C 2.1885 -1.2996 -0.2987
H 3.3879 -3.1575 1.1411
H -2.5547 2.4990 -0.9668
H 1.7775 1.9370 1.6319
C -1.5745 -1.7041 0.1742
N 2.5076 0.0175 1.6555
C 0.2905 -1.9152 -3.9472
H 2.3181 -2.2361 -0.8197
C 2.6683 -1.1395 0.9914
S -1.9152 -0.2559 -0.9074
N 0.6778 2.0159 -0.8399
O 0.7101 0.4902 -3.0587
C 1.8845 1.0270 1.0614
C -2.2184 0.7701 1.7081
H -3.8431 0.5737 0.2785
O -1.1009 1.6587 1.6422
O 0.8405 3.8657 0.8281
H -1.2563 -0.3808 3.2087
N -0.9467 -1.3877 1.4202
O 0.8300 -1.7035 -2.6334
H 0.2072 -2.9901 -4.0537
H 0.9582 -1.5017 -4.6977
C 1.3618 0.9566 -0.2393
C -1.4818 2.7080 0.7999
H 4.4197 -1.9417 1.9088
S -0.0378 3.2947 -0.1374
H -1.7547 3.6021 1.3728
C 3.3883 -2.2345 1.7166
C -1.7818 -0.5681 2.2733
H -2.5108 -2.2267 0.3695
H -0.6830 -1.4392 -4.0284
N -2.5956 2.2315 0.0069
SMILES: COC(=O)c1cc(C)ncc1NS(=O)(=O)[C@H]1N[C@H]2SCNC[C@H]2O1

42
C13H18N4O5S2
C 3.5737 0.5363 -1.6684
H -3.7500 -1.1873 0.1022
H 0.5248 2.9274 -4.8514
C -0.0912 -1.8079 1.8372
C -3.4844 -0.8810 1.1123
C 2.1239 0.8162 -1.8135
H 2.3442 1.8677 -3.6676
O 0.1016 0.8385 1.8775
H -2.6899 -2.7798 1.7366
N -4.6699 -0.9865 1.9634
H 6.0959 1.2715 -1.5636
H 6.1626 1.4062 -3.3437
H 5.9219 -0.1828 -2.5615
O -1.1452 -1.6781 0.9246
C 0.2915 1.7721 -3.0560
H -0.8723 1.8429 -4.8432
S 0.9457 -0.3072 1.7545
O 4.3091 1.1256 -2.6105
C -4.4540 -0.6683 3.3509
H -1.8436 -0.1813 3.0527
N 1.6159 -0.3563 0.2609
C -0.1528 0.6678 -1.0893
C 1.1998 0.3787 -0.8582
C -1.9492 -1.2710 3.0476
O 2.0175 -0.5462 2.6704
C 1.6468 1.5219 -2.9206
H -0.8939 0.3236 -0.3843
N -0.6744 -1.9588 3.1549
H -0.9140 3.3187 -3.8931
H 0.5746 -2.6321 1.5766
C -0.2673 2.5121 -4.2325
H -5.0762 -1.9091 1.8794
H 2.6147 -0.5534 0.2809
S -3.2174 -1.7079 4.2502
C 5.7192 0.8829 -2.5053
N -0.5931 1.3403 -2.1420
H -0.0664 -1.6157 3.8883
C -2.3701 -1.7360 1.6738
H -3.1657 0.1627 1.0753
H -4.1205 0.3664 3.4280
H -5.3833 -0.7785 3.9027
O 4.0615 -0.1543 -0.7963
SMILES: COC(=O)c1cc(C)ncc1NS(=O)(=O)[C@H]1N[C@@H]2SCNC[C@H]2O1

25
C6H8ClN5O4S
H -2.2837 -2.5224 -3.6494
Cl 0.2248 1.7347 6.6523
C 0.1661 -0.1198 -2.1623
C 0.4257 1.3011 5.0044
H 1.5988 -0.5859 1.1835
O 0.8816 -0.1369 -0.9244
C 0.2817 0.5315 0.1056
S -0.6490 -1.7427 -2.2242
N 0.9593 0.1894 1.2496
N -0.0636 1.7017 2.7349
C -0.2164 2.0314 4.0007
O -0.6392 1.2853 -0.0077
H -2.5451 -0.8022 -3.2484
H -1.2753 -1.2699 -4.4363
N 1.3592 -0.0750 3.4627
H 1.6811 -0.7338 -3.3313
C 0.7179 0.6367 2.5332
O -1.3555 -1.9063 -0.9901
H 1.4328 0.9089 -3.3485
N 1.2083 0.2761 4.7333
H -0.5958 0.6554 -2.1179
O 0.3456 -2.6952 -2.6249
C -1.8106 -1.5497 -3.5344
H -0.8385 2.8840 4.2365
N 0.9899 0.0037 -3.2969
SMILES: CS(=O)(=O)[C@H](N)OC(=O)Nc1ncc(Cl)nn1

20
C4H10N2O3Si
H 1.3784 3.7293 -0.2377
H 0.4841 2.6462 -2.2022
Si 0.5479 2.6134 -0.7311
O 0.2636 -0.2972 3.4656
H -1.7296 -0.8274 1.6726
C -0.7963 -0.3400 1.4066
O 0.9061 -1.8058 2.0429
O -1.1875 -1.6656 -0.4801
N 0.4720 -0.1142 -0.7171
H 0.1449 -2.4211 -1.8741
H -1.0379 -1.2690 -2.5108
C -0.4185 -0.6678 -0.0106
H 1.3565 0.9529 0.9299
C -0.8880 -2.0877 -1.8107
H -0.8193 2.7420 -0.1831
H -1.5727 -2.9027 -2.0151
C 1.2661 0.9678 -0.1616
H 2.2791 0.8785 -0.5553
N 0.2217 -0.8580 2.3828
H -0.8707 0.7266 1.5890
SMILES: CO/C(C[N+](=O)[O-])=N/C[SiH3]

20
C4H10N2O3Si
H -0.2303 4.1727 0.5571
H -0.1154 -1.8180 1.7913
O -1.7646 -3.1973 -0.7035
H 1.2968 -1.1026 2.5799
H -1.2923 2.0720 1.0876
C -0.0804 -1.6398 -1.0045
H -1.6700 3.1102 -1.0510
N -1.4066 -2.0635 -0.4345
C 0.3900 -0.3296 -0.4548
O -2.0308 -1.2575 0.2338
H 1.5782 1.8612 0.0726
H 0.5904 -2.4742 -0.8240
C 0.8850 -1.4215 1.6290
H 1.5340 -2.1847 1.2015
Si -0.6786 2.8738 0.0139
H 1.2114 2.5421 -1.5213
C 0.8076 1.9561 -0.6960
H -0.2429 -1.5243 -2.0705
N 0.3658 0.6770 -1.2232
O 0.8527 -0.2520 0.8167
SMILES: CO/C(C[N+](=O)[O-])=N\C[SiH3]